Torsional profiles, calculated (gas phase, the rest relaxed at each angle, atoms numbered as in the SMILES, hydrogens last, ±0.1 kcal/mol)

O=[N+]([O-])c1ccc([C@@H]2C=N2)cc1:

C6-C7-C8-C9 angle (degrees): energy (kcal/mol)
0: 0.6
30: 0.0
60: 0.7
90: 2.4
120: 3.2
150: 2.1
180: 0.6
210: 0.0
240: 0.7
270: 2.4
300: 3.2
330: 2.1

CC[C@@H]1COC(=O)[C@@H]1O:

C1-C2-C3-C4 angle (degrees): energy (kcal/mol)
0: 4.4
30: 2.1
60: 0.5
90: 4.5
120: 7.0
150: 4.7
180: 1.4
210: 1.4
240: 2.8
270: 0.7
300: 0.4
330: 2.8

CC=C=CCOC:

C3-C4-C5-O6 angle (degrees): energy (kcal/mol)
0: 1.1
30: 1.7
60: 2.2
90: 0.9
120: 0.0
150: 0.6
180: 1.4
210: 0.6
240: 0.0
270: 0.9
300: 2.2
330: 1.7

Cc1ccc([C@@H]2CC2=O)cc1:

C4-C5-C6-C7 angle (degrees): energy (kcal/mol)
0: 0.6
30: 0.2
60: 0.0
90: 0.0
120: 0.1
150: 0.3
180: 0.6
210: 0.2
240: 0.0
270: 0.0
300: 0.1
330: 0.3